Bonds broken and formed (calculated, isolated molecules, 298.15 K, bond dissociation enthalpies in kcal/mol, from a machine-learned potential, ±0.5 kcal/mol)

Cc1cccc(NC(=O)CN)c1 + ClCl (chlorine) → Cl (hydrogen chloride) + Cc1cccc(NC(=O)C(N)Cl)c1; broken H-C in Cc1cccc(NC(=O)CN)c1 84.9, Cl-Cl in ClCl (chlorine) 57.8; formed H-Cl in Cl (hydrogen chloride) 103.0, C-Cl in Cc1cccc(NC(=O)C(N)Cl)c1 70.1; ΔH 142.7 - 173.1 = -30.4 kcal/mol

Cc1cscc1C(C)(C)C + Cl (hydrogen chloride) → CCl (chloromethane) + Cc1cscc1C(C)C; broken C-C in Cc1cscc1C(C)(C)C 77.0, Cl-H in Cl (hydrogen chloride) 103.0; formed C-Cl in CCl (chloromethane) 83.6, C-H in Cc1cscc1C(C)C 88.6; ΔH 180.0 - 172.2 = 7.8 kcal/mol

CN(C)c1ccc(CF)cc1 + Cl (hydrogen chloride) → CN(C)c1ccc(CF)cc1Cl + [H][H] (hydrogen); broken C-H in CN(C)c1ccc(CF)cc1 110.4, Cl-H in Cl (hydrogen chloride) 103.0; formed C-Cl in CN(C)c1ccc(CF)cc1Cl 93.1, H-H in [H][H] (hydrogen) 104.1; ΔH 213.4 - 197.2 = 16.2 kcal/mol

C#Cc1ncccc1S(C)(=O)=O + CCl (chloromethane) → C#CC (propyne) + CS(=O)(=O)c1cccnc1Cl; broken C-C in C#Cc1ncccc1S(C)(=O)=O 132.1, C-Cl in CCl (chloromethane) 83.6; formed C-C in C#CC (propyne) 126.2, C-Cl in CS(=O)(=O)c1cccnc1Cl 90.7; ΔH 215.7 - 216.9 = -1.2 kcal/mol

CCCC(C)F + [H][H] (hydrogen) → CCC(C)F + C (methane); broken C-C in CCCC(C)F 89.6, H-H in [H][H] (hydrogen) 104.1; formed C-H in CCC(C)F 101.7, C-H in C (methane) 104.7; ΔH 193.7 - 206.4 = -12.7 kcal/mol